# Bond lengths and angles, calculated (isolated molecules, atoms numbered as in the SMILES, hydrogens last)

## C#CCC(=O)c1cccc(C)c1

bond,length (Å)
C1#C2,1.205
C2-C3,1.460
C3-C4,1.529
C4=O5,1.212
C4-C6,1.490
C6:C7,1.394
C7:C8,1.390
C8:C9,1.389
C9:C10,1.397
C10-C11,1.503
C10:C12,1.390
C12:C6,1.396
C1-H13,1.062
C3-H14,1.088
C3-H15,1.092
C7-H16,1.080
C8-H17,1.081
C9-H18,1.083
C11-H19,1.091
C11-H20,1.088
C11-H21,1.088
C12-H22,1.082

angle,value (degrees)
C1-C2-C3,178.9
C2-C3-C4,112.3
C3-C4-O5,119.5
C3-C4-C6,118.8
O5-C4-C6,121.7
C4-C6-C7,122.3
C4-C6-C12,118.0
C7-C6-C12,119.7
C6-C7-C8,119.6
C7-C8-C9,120.2
C8-C9-C10,121.0
C9-C10-C11,120.9
C9-C10-C12,118.3
C11-C10-C12,120.8

## O=[N+]([O-])c1cc(S)n[nH]1

bond,length (Å)
O1=N2,1.219
N2-O3,1.227
N2-C4,1.432
C4:C5,1.372
C5:C6,1.410
C6-S7,1.748
C6:N8,1.335
N8:N9,1.341
N9:C4,1.343
C5-H10,1.074
S7-H11,1.337
N9-H12,1.005

angle,value (degrees)
O1-N2-O3,126.1
O1-N2-C4,117.4
O3-N2-C4,116.5
N2-C4-C5,130.8
N2-C4-N9,120.4
C5-C4-N9,108.8
C4-C5-C6,102.8
C5-C6-S7,125.9
C5-C6-N8,112.1
S7-C6-N8,121.9
C6-N8-N9,104.8
N8-N9-C4,111.5

## COC(O)(O)CC1CC1

bond,length (Å)
C1-O2,1.420
O2-C3,1.393
C3-O4,1.394
C3-O5,1.406
C3-C6,1.519
C6-C7,1.504
C7-C8,1.512
C8-C9,1.504
C9-C7,1.498
C1-H10,1.085
C1-H11,1.089
C1-H12,1.090
O4-H13,0.960
O5-H14,0.962
C6-H15,1.091
C6-H16,1.090
C7-H17,1.081
C8-H18,1.081
C8-H19,1.080
C9-H20,1.079
C9-H21,1.080

angle,value (degrees)
C1-O2-C3,114.8
O2-C3-O4,111.0
O2-C3-O5,111.4
O2-C3-C6,106.3
O4-C3-O5,105.6
O4-C3-C6,110.2
O5-C3-C6,112.4
C3-C6-C7,113.0
C6-C7-C8,119.6
C6-C7-C9,119.3
C8-C7-C9,60.0
C7-C8-C9,59.5
C8-C9-C7,60.5

## CC(=O)O[C@@H]1CC[C@H](C(C)C)CC1

bond,length (Å)
C1-C2,1.501
C2=O3,1.205
C2-O4,1.344
O4-C5,1.449
C5-C6,1.518
C6-C7,1.525
C7-C8,1.531
C8-C9,1.536
C9-C10,1.526
C9-C11,1.527
C8-C12,1.531
C12-C13,1.525
C13-C5,1.514
C1-H14,1.084
C1-H15,1.088
C1-H16,1.088
C5-H17,1.089
C6-H18,1.090
C6-H19,1.094
C7-H20,1.095
C7-H21,1.089
C8-H22,1.100
C9-H23,1.096
C10-H24,1.092
C10-H25,1.088
C10-H26,1.090
C11-H27,1.088
C11-H28,1.092
C11-H29,1.090
C12-H30,1.094
C12-H31,1.089
C13-H32,1.093
C13-H33,1.090

angle,value (degrees)
C1-C2-O3,125.2
C1-C2-O4,110.7
O3-C2-O4,124.1
C2-O4-C5,116.3
O4-C5-C6,109.9
O4-C5-C13,106.2
C6-C5-C13,111.1
C5-C6-C7,112.0
C6-C7-C8,112.6
C7-C8-C9,112.0
C7-C8-C12,109.3
C9-C8-C12,111.8
C8-C9-C10,112.1
C8-C9-C11,112.0

## CC(=O)O[C@@H]1CC[C@@H](C(C)C)CC1

bond,length (Å)
C1-C2,1.500
C2=O3,1.205
C2-O4,1.344
O4-C5,1.444
C5-C6,1.514
C6-C7,1.526
C7-C8,1.530
C8-C9,1.536
C9-C10,1.527
C9-C11,1.527
C8-C12,1.531
C12-C13,1.526
C13-C5,1.511
C1-H14,1.088
C1-H15,1.084
C1-H16,1.088
C5-H17,1.091
C6-H18,1.089
C6-H19,1.094
C7-H20,1.096
C7-H21,1.089
C8-H22,1.099
C9-H23,1.096
C10-H24,1.088
C10-H25,1.092
C10-H26,1.090
C11-H27,1.088
C11-H28,1.090
C11-H29,1.092
C12-H30,1.096
C12-H31,1.089
C13-H32,1.093
C13-H33,1.090

angle,value (degrees)
C1-C2-O3,125.3
C1-C2-O4,110.7
O3-C2-O4,124.0
C2-O4-C5,116.3
O4-C5-C6,110.4
O4-C5-C13,107.0
C6-C5-C13,110.9
C5-C6-C7,110.5
C6-C7-C8,112.5
C7-C8-C9,112.2
C7-C8-C12,109.3
C9-C8-C12,112.0
C8-C9-C10,111.9
C8-C9-C11,112.0

## COc1c[nH]c(S(=O)(=O)N[C@H]2C[C@H]3CCCCO[C@H]3N2)c1

bond,length (Å)
C1-O2,1.415
O2-C3,1.356
C3:C4,1.383
C4:N5,1.366
N5:C6,1.359
C6-S7,1.737
S7=O8,1.424
S7=O9,1.431
S7-N10,1.618
N10-C11,1.476
C11-C12,1.531
C12-C13,1.543
C13-C14,1.528
C14-C15,1.532
C15-C16,1.526
C16-C17,1.521
C17-O18,1.427
O18-C19,1.430
C19-N20,1.435
C6:C21,1.382
C21:C3,1.415
N20-C11,1.441
C19-C13,1.556
C1-H22,1.085
C1-H23,1.092
C1-H24,1.092
C4-H25,1.074
N5-H26,1.005
N10-H27,1.013
C11-H28,1.087
C12-H29,1.088
C12-H30,1.089
C13-H31,1.091
C14-H32,1.092
C14-H33,1.090
C15-H34,1.092
C15-H35,1.092
C16-H36,1.092
C16-H37,1.091
C17-H38,1.090
C17-H39,1.095
C19-H40,1.092
N20-H41,1.011
C21-H42,1.075

angle,value (degrees)
C1-O2-C3,114.3
O2-C3-C4,122.9
O2-C3-C21,128.8
C4-C3-C21,108.4
C3-C4-N5,107.1
C4-N5-C6,109.8
N5-C6-S7,119.8
N5-C6-C21,108.9
S7-C6-C21,130.9
C6-S7-O8,107.9
C6-S7-O9,104.5
C6-S7-N10,108.2
O8-S7-O9,122.9
O8-S7-N10,106.0